Acidities (calculated, isolated molecules, 298.15 K, machine-learned potential, ±0.5 kcal/mol):

CCCC(=N)CC#N

{"ion_formed": "CCCC(=N)[CH-]C#N", "atom": "C", "deprotonation_enthalpy_kcal_per_mol": 345.0}

CN(C)CC(=N)C(N)=O

{"ion_formed": "CN(C)CC(=N)C([NH-])=O", "atom": "N", "deprotonation_enthalpy_kcal_per_mol": 354.3}

COC(=N)CCC(C)=O

{"ion_formed": "COC(=N)C[CH-]C(C)=O", "atom": "C", "deprotonation_enthalpy_kcal_per_mol": 357.3}
{"ion_formed": "[CH2-]C(=O)CCC(=N)OC", "atom": "C", "deprotonation_enthalpy_kcal_per_mol": 359.0}

COC(=N)CS

{"ion_formed": "COC(=N)C[S-]", "atom": "S", "deprotonation_enthalpy_kcal_per_mol": 343.8}